Computed heats of reaction (gas phase, 298.15 K, from a machine-learned potential, ±0.03 eV):

{"reaction": "CSC1CCN(SC)C(=O)C1 + OO (hydrogen peroxide) -> CSN1CCC(S(C)=O)CC1=O + O (water)", "type": "oxidation of the sulfur atom with hydrogen peroxide", "delta_h_ev": -2.255, "delta_g_ev": -2.183}
{"reaction": "CSC1CCN(SC)C(=O)C1 + ClCl (chlorine) -> CSC1CCN(SCCl)C(=O)C1 + Cl (hydrogen chloride)", "type": "chlorination of a saturated carbon", "delta_h_ev": -1.222, "delta_g_ev": -1.171}
{"reaction": "CSC1CCN(SC)C(=O)C1 + ClCl (chlorine) -> CSC1CC(=O)N(SC)C(Cl)C1 + Cl (hydrogen chloride)", "type": "chlorination of a saturated carbon", "delta_h_ev": -1.433, "delta_g_ev": -1.390}